Isomers, computed (gas phase, 298.15 K)

C16H27N3 (±1.2 kJ/mol)

isomer: ΔH relative to the lowest isomer listed (kJ/mol)
c1nn[nH]c1CCC[C@H]1CCC[C@@H]2CCCC[C@@H]2C1: 14.9
c1nn[nH]c1CCC[C@H]1CCC[C@@H]2CCCC[C@H]2C1: 0.0
c1nn[nH]c1CCC[C@H]1CCC[C@H]2CCCC[C@H]2C1: 6.4
c1nn[nH]c1CCC[C@H]1CCC[C@H]2CCCC[C@@H]2C1: 0.9

C14H17N5 (±1.2 kJ/mol)

N#Cc1cc(/N=N/[C@H]2C[C@@H]3CCCN[C@H]3C2)ccn1: 2.2
N#Cc1cc(/N=N/[C@H]2C[C@H]3CCCN[C@H]3C2)ccn1: 0.0
N#Cc1cc(/N=N/[C@H]2C[C@@H]3CCCN[C@@H]3C2)ccn1: 4.8

C10H11NO2S (±1 kJ/mol)

CSc1cccc(/C=C\C[N+](=O)[O-])c1: 1.5
CSc1cccc(/C=C/C[N+](=O)[O-])c1: 0.0

C14H21NO (±1.1 kJ/mol)

CN[C@H]1OCC[C@H]1CCCc1ccccc1: 3.3
CN[C@H]1OCC[C@@H]1CCCc1ccccc1: 0.0

C11H18N2O3SSi (±3 kJ/mol)

C/C(=N\O)c1ccccc1[Si](C)(C)CS(N)(=O)=O: 123.5
CC(=O)NC[Si](C)(C)c1ccc(S(N)(=O)=O)cc1: 0.0

C6H17NO2Si (±1.9 kJ/mol)

CO[C@](N)(O)C[Si](C)(C)C: 0.0
COC([SiH3])(CN(C)C)OC: 283.7
COC[C@](N)(O)[Si](C)(C)C: 55.6

C12H14O2 (±3 kJ/mol)

COC/C=C/C=C\Oc1ccccc1: 48.9
CO/C=C/C=C/c1ccc(OC)cc1: 25.9
COc1ccc(/C=C/C=C/CO)cc1: 0.0

C13H14FN (±3 kJ/mol)

CC(C)c1ccc(-c2ccc(F)cc2)[nH]1: 35.1
CC(C)(C)c1ccc2ccc(F)cc2n1: 0.0